Calculated positions (Å) and forces (kJ/mol/Å, ±0.9), a distorted molecule. Atoms in the order of the SMILES, hydrogens last

N#CCCC(=O)/C=C\c1ccc(Cl)cc1:

Energy above the relaxed shape: 49.3 kJ/mol

atom x y z Fx Fy Fz
N1 1.455 -2.987 0.141 -114.7 -163.3 -32.7
C2 2.045 -2.041 0.371 159.9 187.2 35.3
C3 2.835 -0.802 0.566 -122.6 -13.7 -66.0
C4 1.865 0.399 0.667 138.3 104.2 -184.9
C5 1.078 0.418 1.905 4.9 -43.7 329.7
O6 1.445 -0.250 2.897 -63.8 97.3 -174.2
C7 -0.055 1.388 2.080 -52.1 -171.5 -351.5
C8 -1.068 1.521 1.179 76.1 -108.4 -15.7
C9 -1.349 0.686 -0.045 8.9 123.3 131.2
C10 -1.077 -0.679 -0.050 -49.0 125.3 -49.3
C11 -1.345 -1.369 -1.197 118.3 -310.4 -32.4
C12 -1.821 -0.763 -2.338 -63.0 23.8 -17.3
Cl13 -2.171 -1.699 -3.751 15.5 -3.1 4.2
C14 -2.158 0.581 -2.331 23.5 -0.1 120.2
C15 -1.947 1.310 -1.145 51.6 -107.3 -84.2
H16 3.508 -0.705 -0.296 -18.9 8.5 30.3
H17 3.396 -0.882 1.477 30.2 -7.8 37.6
H18 2.522 1.331 0.666 -82.8 -86.4 18.2
H19 1.223 0.530 -0.237 49.7 -29.8 65.5
H20 -0.103 1.960 2.924 19.6 118.9 213.6
H21 -1.817 2.239 1.404 -51.7 60.3 12.7
H22 -0.692 -1.157 0.812 27.7 -46.1 57.7
H23 -1.048 -2.465 -1.215 -60.9 140.9 -11.9
H24 -2.604 1.002 -3.196 -21.6 46.7 -52.0
H25 -2.135 2.358 -1.144 -23.2 55.5 16.0